# Calculated conformers (isolated molecules, atoms numbered as in the SMILES, hydrogens last, from a machine-learned potential, ±0.1 kcal/mol)

## C=CC[C@@H](C=C)O/C=C/CCO

| conformer | shape | ΔE (kcal/mol) |
| --- | --- | --- |
| 1 | C1-C2-C3-C4 -119°; C2-C3-C4-C5 179°; C3-C4-C5-C6 -126°; C3-C4-O7-C8 167°; C4-O7-C8-C9 147° | 0.00 |
| 2 | C1-C2-C3-C4 121°; C2-C3-C4-C5 -61°; C3-C4-C5-C6 -107°; C3-C4-O7-C8 162°; C4-O7-C8-C9 2° | 1.87 |
| 3 | C1-C2-C3-C4 108°; C2-C3-C4-C5 68°; C3-C4-C5-C6 120°; C3-C4-O7-C8 80°; C4-O7-C8-C9 0° | 2.32 |
| 4 | C1-C2-C3-C4 120°; C2-C3-C4-C5 -60°; C3-C4-C5-C6 -112°; C3-C4-O7-C8 79°; C4-O7-C8-C9 1° | 2.48 |
| 5 | C1-C2-C3-C4 -122°; C2-C3-C4-C5 66°; C3-C4-C5-C6 -121°; C3-C4-O7-C8 170°; C4-O7-C8-C9 163° | 2.75 |

## C=CC[C@@H](C=C)O/C=C/CCl

| conformer | shape | ΔE (kcal/mol) |
| --- | --- | --- |
| 1 | C1-C2-C3-C4 -120°; C2-C3-C4-C5 69°; C3-C4-C5-C6 -108°; C3-C4-O7-C8 162°; C4-O7-C8-C9 2° | 0.00 |
| 2 | C1-C2-C3-C4 125°; C2-C3-C4-C5 -61°; C3-C4-C5-C6 116°; C3-C4-O7-C8 154°; C4-O7-C8-C9 10° | 0.26 |
| 3 | C1-C2-C3-C4 0°; C2-C3-C4-C5 168°; C3-C4-C5-C6 112°; C3-C4-O7-C8 155°; C4-O7-C8-C9 9° | 0.30 |
| 4 | C1-C2-C3-C4 120°; C2-C3-C4-C5 -60°; C3-C4-C5-C6 -118°; C3-C4-O7-C8 171°; C4-O7-C8-C9 -172° | 0.58 |
| 5 | C1-C2-C3-C4 119°; C2-C3-C4-C5 175°; C3-C4-C5-C6 -120°; C3-C4-O7-C8 167°; C4-O7-C8-C9 176° | 0.87 |

## C=CC[C@@H](C=C)O/C=C/CO

| conformer | shape | ΔE (kcal/mol) |
| --- | --- | --- |
| 1 | C1-C2-C3-C4 118°; C2-C3-C4-C5 171°; C3-C4-C5-C6 111°; C3-C4-O7-C8 157°; C4-O7-C8-C9 6° | 0.00 |
| 2 | C1-C2-C3-C4 -121°; C2-C3-C4-C5 177°; C3-C4-C5-C6 -118°; C3-C4-O7-C8 169°; C4-O7-C8-C9 175° | 0.16 |
| 3 | C1-C2-C3-C4 120°; C2-C3-C4-C5 -60°; C3-C4-C5-C6 -119°; C3-C4-O7-C8 167°; C4-O7-C8-C9 168° | 0.53 |
| 4 | C1-C2-C3-C4 -122°; C2-C3-C4-C5 172°; C3-C4-C5-C6 111°; C3-C4-O7-C8 156°; C4-O7-C8-C9 8° | 0.99 |
| 5 | C1-C2-C3-C4 120°; C2-C3-C4-C5 -61°; C3-C4-C5-C6 -107°; C3-C4-O7-C8 163°; C4-O7-C8-C9 0° | 1.65 |

## C=CC[C@@H](C=C)O/C=C/Cl

| conformer | shape | ΔE (kcal/mol) |
| --- | --- | --- |
| 1 | C1-C2-C3-C4 -121°; C2-C3-C4-C5 172°; C3-C4-C5-C6 111°; C3-C4-O7-C8 158°; C4-O7-C8-C9 8° | 0.00 |
| 2 | C1-C2-C3-C4 116°; C2-C3-C4-C5 65°; C3-C4-C5-C6 -108°; C3-C4-O7-C8 163°; C4-O7-C8-C9 2° | 0.01 |
| 3 | C1-C2-C3-C4 118°; C2-C3-C4-C5 176°; C3-C4-C5-C6 -107°; C3-C4-O7-C8 163°; C4-O7-C8-C9 3° | 0.39 |
| 4 | C1-C2-C3-C4 125°; C2-C3-C4-C5 -62°; C3-C4-C5-C6 116°; C3-C4-O7-C8 156°; C4-O7-C8-C9 9° | 0.68 |
| 5 | C1-C2-C3-C4 0°; C2-C3-C4-C5 167°; C3-C4-C5-C6 111°; C3-C4-O7-C8 157°; C4-O7-C8-C9 7° | 0.82 |